Computed positions (nm), relaxed positions (nm), forces (kJ/mol/nm, ±9) and work on the way back, half of force times distance (kJ/mol), a distorted molecule. Atoms in the order of the SMILES, hydrogens last

FC(F)(F)/C=C\C=N\CCl

atom x y z x0 y0 z0 Fx Fy Fz work
F1 0.1638 0.2939 0.1610 0.1685 0.2917 0.1599 166 -559 -119 1.1
C2 0.0894 0.1935 0.1067 0.0914 0.1966 0.1069 953 1808 179 3.8
F3 0.0161 0.2522 0.0147 0.0161 0.2543 0.0122 -633 386 -1329 2.1
F4 0.0062 0.1561 0.1988 0.0073 0.1553 0.2029 -979 -982 1464 2.9
C5 0.1750 0.0868 0.0534 0.1753 0.0848 0.0527 1139 -1816 -622 2.2
C6 0.1282 -0.0272 -0.0037 0.1251 -0.0249 -0.0049 -1747 2073 636 4.7
C7 -0.0169 -0.0511 -0.0251 -0.0167 -0.0527 -0.0240 868 -1301 -49 1.1
N8 -0.0505 -0.1650 -0.0769 -0.0513 -0.1630 -0.0783 -24 1358 65 1.3
C9 -0.1931 -0.1808 -0.0944 -0.1929 -0.1838 -0.0928 881 -2714 127 4.3
Cl10 -0.2330 -0.1962 -0.2667 -0.2334 -0.1941 -0.2659 -1 169 56 0.2
H11 0.2833 0.0999 0.0637 0.2818 0.0987 0.0636 -562 119 21 0.3
H12 0.1902 -0.1017 -0.0430 0.1923 -0.1014 -0.0413 935 -825 -319 0.6
H13 -0.0897 0.0221 0.0084 -0.0901 0.0214 0.0085 -71 136 -110 0.0
H14 -0.2185 -0.2793 -0.0479 -0.2197 -0.2794 -0.0489 23 808 -430 0.2
H15 -0.2503 -0.1057 -0.0499 -0.2537 -0.1037 -0.0505 -948 1343 430 2.8

Sum of the work: 27.4 kJ/mol. Energy above the relaxed shape: 27.0 kJ/mol